# Bonds broken and formed (computed, isolated molecules, 298.15 K, bond dissociation enthalpies in kcal/mol, ±0.5 kcal/mol)

O=C(O)C1CC1 + C -> CC(=O)O + C1CC1; broken C-C in O=C(O)C1CC1 104.2, C-H in C 104.7; formed C-C in CC(=O)O 93.8, C-H in C1CC1 108.7; ΔH 208.9 - 202.5 = 6.4 kcal/mol

O=C(O)C1CC1F + C -> CC(=O)O + FC1CC1; broken C-C in O=C(O)C1CC1F 102.9, C-H in C 104.7; formed C-C in CC(=O)O 93.8, C-H in FC1CC1 108.6; ΔH 207.6 - 202.4 = 5.2 kcal/mol

O=C(O)CC1CC1 + Br -> O=C(O)CC1CC1Br + [H][H]; broken C-H in O=C(O)CC1CC1 108.9, Br-H in Br 87.2; formed C-Br in O=C(O)CC1CC1Br 77.7, H-H in [H][H] 104.1; ΔH 196.1 - 181.8 = 14.3 kcal/mol

O=CC1CC1 + ClCl -> O=CC1CC1Cl + Cl; broken C-H in O=CC1CC1 109.5, Cl-Cl in ClCl 57.8; formed C-Cl in O=CC1CC1Cl 91.4, H-Cl in Cl 103.0; ΔH 167.3 - 194.4 = -27.1 kcal/mol

O=CC1CC1CCl + N -> NC=O + ClCC1CC1; broken C-C in O=CC1CC1CCl 94.8, N-H in N 107.2; formed C-N in NC=O 99.4, C-H in ClCC1CC1 109.0; ΔH 202.0 - 208.4 = -6.4 kcal/mol